## Reaction enthalpies from bond strengths (calculated, gas phase, 298.15 K, bond dissociation enthalpies in kJ/mol, ±2 kJ/mol)

C1=CCN(C2CO2)C=C1 + hydrogen bromide (Br) -> bromooxirane (BrC1CO1) + C1=CCNC=C1: ΔH 24.6 kJ/mol
  broken: C-N in C1=CCN(C2CO2)C=C1 289.1, Br-H in hydrogen bromide (Br) 364.7
  formed: C-Br in bromooxirane (BrC1CO1) 310.6, N-H in C1=CCNC=C1 318.6

C1=CCN(c2ccncc2)C=C1 + hydrogen fluoride (F) -> FN1C=CC=CC1 + pyridine (c1ccncc1): ΔH 240.3 kJ/mol
  broken: N-C in C1=CCN(c2ccncc2)C=C1 331.6, F-H in hydrogen fluoride (F) 570.3
  formed: N-F in FN1C=CC=CC1 193.4, C-H in pyridine (c1ccncc1) 468.2

CC(C)N1C=CC=CC1 + methane (C) -> CC(C)(C)N1C=CC=CC1 + hydrogen ([H][H]): ΔH 49.7 kJ/mol
  broken: C-H in CC(C)N1C=CC=CC1 377.4, C-H in methane (C) 438.0
  formed: C-C in CC(C)(C)N1C=CC=CC1 330.3, H-H in hydrogen ([H][H]) 435.4

CCN1C=CC=CC1 + hydrogen fluoride (F) -> FN1C=CC=CC1 + ethane (CC): ΔH 208.3 kJ/mol
  broken: N-C in CCN1C=CC=CC1 254.2, F-H in hydrogen fluoride (F) 570.3
  formed: N-F in FN1C=CC=CC1 193.4, C-H in ethane (CC) 422.8